# Conformers of C/C(O)=C/P(C)C, computed (gas phase, atoms numbered as in the SMILES, hydrogens last, machine-learned potential, ±0.1 kcal/mol)

conformer: shape | energy above the lowest (kcal/mol)
- 1: C1-C2-O3-H11 180°; C2-C4-P5-C6 130° | 0.00
- 2: C1-C2-O3-H11 6°; C2-C4-P5-C6 -170° | 5.73
- 3: C1-C2-O3-H11 180°; C2-C4-P5-C6 -52° | 5.99